Geometry (calculated, isolated molecules, Å, at the energy minimum)

28
C14H10N4
H -5.0814 0.7258 -1.2927
N -0.2167 1.8890 -2.0794
H 0.2554 -0.8396 3.4992
C -4.0343 0.9321 -1.4551
C 2.0486 -2.0310 1.8933
C -3.1359 -0.0494 -1.8650
H 1.9464 -2.4901 2.8679
H 3.7289 -2.3526 -1.0255
C 0.5650 0.8447 0.0135
C -1.5358 1.5112 -1.8183
C 1.2550 -0.8979 1.5894
C 1.3780 -0.2880 0.3138
N -1.8579 0.2312 -2.0515
C 2.9264 -2.5398 0.9722
H -0.9088 2.2086 0.7224
C 2.2832 -0.8447 -0.6245
C 3.0428 -1.9397 -0.2997
C 0.3371 -0.3674 2.5291
H 1.7252 1.7912 -1.5950
C -0.3160 1.3336 0.9521
H -3.4517 -1.0699 -2.0391
C -0.4313 0.7233 2.2181
N -3.6407 2.1828 -1.2440
H 2.3635 -0.4124 -1.6120
H 3.5269 -3.4049 1.2144
C 0.7146 1.5350 -1.2862
N -2.3633 2.4896 -1.4398
H -1.1231 1.1293 2.9421

Structure: C(=N/c1nccnn1)/c1cccc2ccccc12

35
C12H18N4S
C 0.2569 2.4864 -1.2214
C 1.2072 -1.0959 -1.1113
C 0.1163 -0.6898 2.6013
C 1.8497 -1.1939 0.2885
C 1.2960 -2.3269 1.1560
C -4.1143 0.8807 -2.0756
N -2.3704 1.3128 -0.6017
C 0.1821 0.0182 -1.2433
N 0.7730 1.2972 -0.8570
H 2.6215 0.2018 1.7304
C -1.9714 1.9611 -1.6704
H -0.3711 -2.7895 2.4454
H -0.1821 0.7363 1.1846
S -3.0693 1.8701 -3.0161
H -5.0429 0.5004 -2.4634
C 1.7817 0.1625 1.0297
H 0.9451 3.3134 -1.0682
N 0.5695 0.4337 1.7935
H 2.9123 -1.3979 0.1318
H 0.8472 -0.8539 3.3996
C -3.5825 0.7061 -0.8376
H 2.0124 -2.5316 1.9578
H 0.7160 -2.0351 -1.3707
H -0.8212 -0.4041 3.0765
C -0.0398 -1.9755 1.7980
H 1.2226 -3.2388 0.5604
C 1.9569 1.2690 0.0032
H -0.6983 -0.1891 -0.6349
H 1.9894 -0.9388 -1.8560
H -4.0453 0.1394 -0.0446
N -0.8785 2.7817 -1.7621
H -0.1623 0.1052 -2.2752
H 2.0417 2.2335 0.4979
H 2.8634 1.0864 -0.5805
H -0.8114 -1.8352 1.0356

Structure: C(=N/c1nccs1)/N1CC[C@@H]2CCCN[C@@H]2C1